**Computed geometry of CS[C@H]1[C@@H](C)CC[C@]2(B(O)O)CCC[C@@H]12, C11H21BO2S (isolated molecules, Å, at the energy minimum)**

36
C11H21BO2S
C 1.17 0.18 -0.59
O 1.44 -2.36 -0.78
H 0.41 0.12 -3.80
H 1.74 -3.17 -0.37
H -1.33 0.85 3.25
C 1.65 1.32 0.31
H 0.99 0.54 2.21
H 2.68 -0.22 -2.17
C -0.69 1.54 1.30
C 1.70 0.24 -2.04
H -1.56 -0.31 -2.53
C 0.81 1.42 1.58
H 2.70 1.21 0.57
H -0.84 2.44 0.69
H -2.54 -2.10 -0.47
H -2.70 -2.96 1.07
S -1.14 -1.21 1.30
C -1.49 1.70 2.58
H -2.23 0.55 0.16
C 0.62 -0.46 -2.90
C -0.33 0.38 -0.86
H 1.13 2.29 2.17
H 1.79 1.29 -2.33
C -0.64 -0.58 -2.00
H -0.41 1.40 -1.26
H -1.20 2.61 3.10
H 2.53 -2.16 1.48
H -2.56 1.76 2.37
B 1.59 -1.24 0.01
H 1.56 2.26 -0.25
C -2.61 -1.98 0.61
C -1.18 0.38 0.41
O 2.26 -1.28 1.20
H -3.50 -1.40 0.85
H -0.74 -1.59 -1.63
H 0.95 -1.45 -3.22

Rotational constants (GHz): 0.696, 0.513, 0.455